Computed reaction enthalpies from bond strengths (gas phase, 298.15 K, bond dissociation enthalpies in kcal/mol, ±0.6 kcal/mol)

N#CC(Cc1ccccc1)c1ccc(N)cc1 + hydrogen, [H][H] → hydrogen cyanide, C#N + Nc1ccc(CCc2ccccc2)cc1; broken C-C in N#CC(Cc1ccccc1)c1ccc(N)cc1 108.5, H-H in hydrogen, [H][H] 104.1; formed C-H in hydrogen cyanide, C#N 126.3, C-H in Nc1ccc(CCc2ccccc2)cc1 88.2; ΔH 212.6 - 214.5 = -1.9 kcal/mol